Calculated geometry and vibrations (isolated molecules, Å, at the energy minimum)

CC(=O)c1cc(C=O)nnc1C(=O)OC[C@H](O)OC(F)(F)F, C11H9F3N2O6:

Harmonic vibrations (cm^-1): 11, 16, 23, 40, 46, 54, 89, 109, 113, 118, 131, 140, 152, 170, 216, 258, 261, 287, 302, 341, 364, 365, 395, 433, 444, 477, 508, 535, 554, 578, 589, 606, 635, 639, 695, 703, 730, 741, 753, 812, 833, 875, 918, 928, 942, 992, 1013, 1022, 1027, 1042, 1094, 1108, 1137, 1152, 1177, 1201, 1226, 1262, 1274, 1281, 1295, 1322, 1340, 1380, 1393, 1401, 1408, 1415, 1450, 1467, 1468, 1482, 1495, 1576, 1622, 1765, 1774, 1799, 3009, 3044, 3106, 3119, 3125, 3168, 3176, 3200, 3745
Zero-point energy: 130.8 kcal/mol
Entropy at 298.15 K (vibrations below 60 cm^-1 counted as 60): 633.0 J/(mol K)
Rotational constants (GHz): 0.424, 0.157, 0.139

31
C11H9F3N2O6
C 1.2951 1.6662 0.3039
O 0.9162 5.1048 -2.1322
C 1.2253 2.8478 -0.3987
F -3.6868 -3.6987 0.0272
H -1.4087 -4.3336 -0.2308
H 1.8125 2.0643 3.7203
C 1.9678 1.5888 1.6552
F -3.8177 -1.8711 1.1637
O 0.7300 -1.8059 -0.4442
C 0.5685 4.0177 -2.5243
C -1.0867 -3.3149 -0.4335
H 1.5860 3.7910 -0.0111
H 0.9847 3.2101 2.6315
H 0.9920 -3.8144 -0.3495
O -1.8986 -2.4049 0.3311
N 0.2145 1.6823 -2.2476
H 0.2752 1.6250 2.9269
C 0.7836 0.5335 -0.3449
O -1.2056 -3.1073 -1.7882
C 0.6770 2.7933 -1.6799
H -0.8081 -2.2516 -1.9972
C 1.2177 2.1607 2.8177
O 0.6254 -0.8231 1.5907
F -3.6061 -1.7980 -0.9682
N 0.2612 0.5422 -1.5691
H 0.1464 3.8490 -3.5249
C 0.7081 -0.7671 0.3930
C -3.2295 -2.4486 0.1277
H 0.3635 -3.0781 1.1599
C 0.3202 -3.0750 0.0747
O 3.0769 1.1157 1.7210

CC(=O)c1cc(CC[C@H](C2CCCC2)[C@H](C)[N+](=O)[O-])nnn1, C15H22N4O3:

Harmonic vibrations (cm^-1): 19, 24, 33, 47, 50, 60, 68, 93, 110, 118, 139, 152, 157, 191, 201, 216, 228, 253, 281, 314, 330, 342, 379, 381, 397, 440, 485, 494, 527, 548, 580, 587, 603, 630, 661, 677, 766, 769, 783, 803, 830, 852, 863, 884, 896, 914, 918, 941, 957, 958, 963, 985, 988, 1009, 1015, 1038, 1048, 1049, 1059, 1073, 1105, 1112, 1122, 1140, 1168, 1198, 1205, 1211, 1218, 1229, 1250, 1257, 1291, 1294, 1305, 1320, 1328, 1333, 1347, 1351, 1354, 1361, 1366, 1377, 1394, 1396, 1408, 1416, 1424, 1432, 1465, 1472, 1489, 1492, 1497, 1497, 1501, 1503, 1508, 1525, 1562, 1603, 1629, 1763, 3006, 3017, 3033, 3036, 3042, 3046, 3058, 3062, 3063, 3066, 3084, 3086, 3095, 3103, 3104, 3118, 3118, 3130, 3140, 3153, 3174, 3208
Zero-point energy: 230.6 kcal/mol
Entropy at 298.15 K (vibrations below 60 cm^-1 counted as 60): 648.4 J/(mol K)
Rotational constants (GHz): 0.398, 0.194, 0.166

44
C15H22N4O3
C -1.4055 2.2655 0.9430
C 0.3658 0.3991 0.9088
C 0.1141 -0.3668 -2.5185
H -0.2171 -0.1193 0.1413
H -1.9826 -0.4564 1.7613
C 1.2100 0.3465 -2.0740
H 1.8413 2.3080 -1.6176
C 0.9902 -0.7119 1.7652
H 2.6615 0.4242 2.5338
H -0.9073 -0.0549 -2.3547
H 0.1200 2.0186 -1.3375
O -1.8603 -2.0843 -3.5040
N 1.7572 -1.6177 0.8263
N 1.6484 -1.9450 -3.4163
C -1.7312 0.3898 2.4052
C 1.1160 1.5873 -1.2412
H 0.1971 -1.3584 2.1363
H -0.7961 3.1064 0.6125
C -0.3309 -3.7359 -4.3116
N 2.4575 -0.0858 -2.3286
C 0.3981 -1.5458 -3.1811
O 1.0900 -2.2283 -0.0001
H 1.5458 2.2103 0.7764
H -3.8027 0.9289 2.0077
H -1.4173 -0.0214 3.3644
C -0.7129 -2.4423 -3.6629
C -2.9477 1.3358 2.5459
H -2.0883 3.3250 2.6804
H 2.4111 0.7854 0.2465
H 1.2665 0.2979 3.6163
H -0.0630 1.7576 2.5140
C -2.5084 2.6679 1.9168
H 2.3487 -1.0791 3.3943
H 0.2888 -4.3206 -3.6336
H -3.3286 3.2015 1.4401
C 1.8780 -0.2382 2.8923
H -1.8447 1.7946 0.0573
H -3.2535 1.4585 3.5830
H -1.2317 -4.2781 -4.5788
N 2.6605 -1.1989 -3.0019
C 1.4344 1.2736 0.2275
C -0.6200 1.2202 1.7383
O 2.9705 -1.6730 0.9209
H 0.2782 -3.5406 -5.1930

CC(=O)c1cc(CCO)cc(C(F)(F)F)c1, C11H11F3O2:

Harmonic vibrations (cm^-1): 9, 27, 43, 66, 111, 126, 149, 164, 175, 203, 259, 305, 306, 319, 331, 380, 410, 440, 477, 497, 521, 562, 593, 611, 649, 664, 716, 719, 853, 870, 876, 917, 933, 961, 970, 1000, 1016, 1048, 1056, 1091, 1119, 1134, 1181, 1190, 1211, 1217, 1232, 1275, 1306, 1351, 1355, 1384, 1392, 1404, 1422, 1478, 1484, 1484, 1488, 1493, 1515, 1651, 1656, 1751, 3020, 3047, 3050, 3104, 3114, 3118, 3168, 3188, 3189, 3222, 3827
Zero-point energy: 128.2 kcal/mol
Entropy at 298.15 K (vibrations below 60 cm^-1 counted as 60): 524.1 J/(mol K)
Rotational constants (GHz): 0.491, 0.441, 0.256

27
C11H11F3O2
H 0.2501 0.0384 -2.2511
C 0.0459 0.1418 -1.1931
O 2.1993 1.4831 -2.3245
H 1.2467 1.8037 1.5141
F -0.0226 1.6274 3.5229
C 0.6290 1.1506 0.9168
H 2.2015 3.4509 0.0666
H -1.8376 -3.5208 -2.1198
H 3.5636 3.1046 -1.0244
O -1.0378 -3.4952 -0.2787
H -2.8359 -1.6099 -0.9393
F -0.2961 -0.5043 3.6476
H -0.2432 -2.7657 -2.0512
C -0.4209 0.4663 1.5115
H 3.3269 2.1580 0.4607
H -0.3967 -2.9936 0.2302
F -1.9797 0.7694 3.2441
C -0.6790 0.5961 2.9840
C 0.8657 0.9862 -0.4480
H -2.0159 -1.0848 -2.4115
C -1.2378 -0.3752 0.7618
C -1.8601 -1.4888 -1.4097
C -1.0146 -0.5435 -0.6039
C 2.8247 2.6664 -0.3623
C 1.9846 1.6949 -1.1491
H -2.0578 -0.8951 1.2396
C -1.2022 -2.8608 -1.5333

CC(=O)c1cc(CO)c(C)c(Cc2nnno2)c1, C12H13N3O3:

Harmonic vibrations (cm^-1): 26, 35, 40, 49, 76, 110, 111, 144, 163, 170, 190, 237, 260, 290, 301, 324, 339, 376, 384, 397, 494, 522, 526, 561, 618, 625, 666, 670, 684, 708, 725, 749, 827, 905, 918, 930, 946, 952, 971, 981, 993, 1043, 1047, 1055, 1064, 1079, 1100, 1112, 1177, 1192, 1213, 1249, 1280, 1316, 1329, 1347, 1372, 1394, 1396, 1419, 1422, 1440, 1454, 1478, 1481, 1488, 1494, 1507, 1519, 1533, 1587, 1628, 1655, 1747, 3039, 3041, 3047, 3090, 3103, 3107, 3118, 3146, 3168, 3174, 3184, 3190, 3835
Zero-point energy: 151.3 kcal/mol
Entropy at 298.15 K (vibrations below 60 cm^-1 counted as 60): 557.8 J/(mol K)
Rotational constants (GHz): 0.488, 0.313, 0.216

31
C12H13N3O3
H -0.9020 0.1263 -3.8369
H 2.6610 -1.0704 -1.1745
H 1.8089 -2.9033 1.5686
N -4.5643 -0.4758 0.3195
C 0.8782 0.0151 -1.6045
H 1.0497 -0.3951 3.2103
C 2.6833 -1.1684 1.5089
C 0.3347 0.2239 2.6812
H -1.8434 2.3185 0.2052
H 0.3963 0.3679 -5.0280
O 2.1700 -2.2917 2.2138
C -2.8036 0.5756 0.8143
H 3.0447 -0.4856 2.2757
H -1.4663 1.8295 1.8572
N -4.1572 -1.0290 1.3580
H -0.6599 -0.1246 2.9573
O 2.0659 -0.6808 -3.5139
C 1.0967 -0.0923 -3.0791
C 0.5337 0.1505 1.1908
H 0.4352 1.2521 3.0341
C -0.3880 0.7465 0.3236
C 0.0907 0.5447 -4.0023
C 1.6506 -0.5043 0.6355
H -0.9586 1.1304 -1.6986
N -3.7437 0.5591 -0.0797
C -0.2163 0.6724 -1.0577
C 1.8067 -0.5666 -0.7418
H 3.5383 -1.4554 0.8931
O -2.9563 -0.3543 1.7448
H 0.0306 1.6172 -3.8178
C -1.6154 1.4679 0.8429

CC(=O)c1cc(CSc2ncccn2)c(CCO)c([N+](=O)[O-])c1N, C15H16N4O4S:

Harmonic vibrations (cm^-1): 17, 30, 43, 47, 56, 63, 71, 87, 99, 117, 156, 169, 183, 191, 194, 210, 264, 271, 280, 309, 324, 338, 373, 394, 401, 408, 413, 440, 447, 468, 482, 484, 491, 550, 576, 601, 636, 652, 681, 696, 722, 736, 757, 769, 783, 790, 795, 807, 808, 862, 900, 926, 938, 978, 999, 1001, 1005, 1035, 1049, 1063, 1068, 1085, 1088, 1110, 1143, 1156, 1180, 1203, 1210, 1230, 1271, 1285, 1291, 1294, 1310, 1320, 1341, 1358, 1391, 1399, 1400, 1416, 1421, 1454, 1462, 1471, 1479, 1490, 1493, 1515, 1525, 1572, 1586, 1595, 1618, 1631, 1667, 1709, 3048, 3060, 3076, 3086, 3104, 3121, 3126, 3144, 3166, 3169, 3180, 3225, 3226, 3520, 3689, 3844
Zero-point energy: 192.2 kcal/mol
Entropy at 298.15 K (vibrations below 60 cm^-1 counted as 60): 664.3 J/(mol K)
Rotational constants (GHz): 0.268, 0.172, 0.120

40
C15H16N4O4S
H -0.4651 2.7600 -0.7998
C -0.5468 1.6971 -1.0171
C 1.0240 3.6004 1.4397
H -1.2822 -3.0646 -4.9530
H 0.0184 3.7382 1.0448
H -2.2888 -2.6766 -0.3993
C 0.8987 1.1290 1.0014
H -1.5627 1.4937 -1.3449
C -1.4725 -2.4257 1.5764
O -1.2487 -3.2692 2.4361
C -2.6343 -2.6312 0.6334
O 1.7226 4.7971 1.1505
H 0.8391 -1.8825 -5.6348
N -1.2222 -0.5363 -2.7336
H 1.7628 -1.8035 3.6014
C -0.0865 0.0026 -3.1759
H 1.7787 2.5801 -0.2865
C -1.6340 -1.6322 -3.3801
N 0.8297 -1.8390 3.2351
H 0.2810 -2.6833 3.2945
C 0.2319 -1.5253 -4.8131
C -0.6401 -1.2153 1.4207
H -1.7780 -0.4944 -0.2406
C -0.9402 -0.3015 0.4112
H 2.5388 4.7941 1.6539
N 2.3044 0.5242 2.9215
H 2.7027 2.2941 1.1701
N 0.6702 -0.4375 -4.1899
H 0.9421 3.4355 2.5137
C 1.6903 2.3907 0.7824
C -0.9374 -2.1801 -4.4414
O 2.3675 1.6445 3.4055
H -2.5579 -2.0740 -3.0279
O 3.1117 -0.3703 3.1618
C 0.4920 -0.9849 2.2457
S 0.5520 1.4630 -2.4474
C 1.1983 0.2210 2.0150
H -3.3478 -1.8115 0.7097
C -0.1907 0.8374 0.1623
H -3.1210 -3.5639 0.8985

CC(=O)c1cc(Cl)ccc1N(C)c1ccnc(Br)n1, C13H11BrClN3O:

Harmonic vibrations (cm^-1): 30, 38, 49, 86, 87, 107, 128, 137, 149, 163, 190, 194, 211, 261, 302, 312, 330, 338, 365, 396, 430, 455, 464, 506, 542, 584, 615, 632, 662, 666, 701, 750, 774, 778, 824, 844, 849, 898, 930, 971, 976, 990, 1001, 1041, 1088, 1122, 1126, 1135, 1145, 1158, 1172, 1217, 1243, 1278, 1284, 1308, 1317, 1389, 1396, 1408, 1433, 1456, 1470, 1483, 1500, 1505, 1524, 1527, 1587, 1612, 1624, 1644, 1749, 3030, 3044, 3106, 3117, 3155, 3163, 3188, 3194, 3210, 3217, 3243
Zero-point energy: 137.7 kcal/mol
Entropy at 298.15 K (vibrations below 60 cm^-1 counted as 60): 574.4 J/(mol K)
Rotational constants (GHz): 0.402, 0.185, 0.151

30
C13H11BrClN3O
C 1.0956 0.6373 2.3425
C -1.5439 -0.9082 0.1233
O -1.8145 -0.4080 1.1958
C 0.9640 -0.6898 0.2735
H 1.6699 -0.2397 2.6234
C -2.5493 -1.0318 -0.9853
Br -1.3053 2.1213 -3.3558
C -0.1576 -1.4205 -0.1378
C 2.2371 -1.2051 0.0667
C 2.4168 -2.4482 -0.5275
H 3.4061 -2.8507 -0.6851
H 3.0944 -0.6174 0.3647
C 0.1789 1.5944 0.3038
Cl 1.5021 -4.7009 -1.6993
H -2.1623 -0.5365 -1.8766
H 1.6746 1.5241 2.5949
H 0.1048 2.9652 2.0045
H -0.8264 -3.2245 -1.1044
H 0.1558 0.6355 2.8980
C 1.3020 -3.1591 -0.9430
H -1.0616 4.6999 0.6818
C 0.0227 -2.6481 -0.7680
H -2.7210 -2.0782 -1.2372
N -1.1437 3.5962 -1.0566
N -0.1720 1.4177 -0.9802
C -0.7904 3.7540 0.2322
N 0.8460 0.5779 0.9104
C -0.1354 2.7946 0.9688
C -0.8036 2.4246 -1.5532
H -3.4840 -0.5760 -0.6744